Proton affinities (computed, gas phase, 298.15 K, from a machine-learned potential, ±0.02 eV)

**NCCCC(O)CO**

ion formed,atom,proton affinity (eV)
[NH3+]CCCC(O)CO,N,10.078

**O=C(O)C(CCC1CC1)CC1CC1**

ion formed,atom,proton affinity (eV)
OC(=[OH+])C(CCC1CC1)CC1CC1,O,8.825

**O=C(O)CCC(Br)CCO**

ion formed,atom,proton affinity (eV)
OCCC(Br)CCC(O)=[OH+],O,9.032

**O=C(O)CCC(CC1CC1)[N+](=O)[O-]**

ion formed,atom,proton affinity (eV)
O=[N+]([O-])C(CCC(O)=[OH+])CC1CC1,O,8.643

**O=CCCC(C=O)CCO**

ion formed,atom,proton affinity (eV)
O=CCCC(C=[OH+])CCO,O,9.281

**O=CCCC(CC(=O)O)c1ccccc1**

ion formed,atom,proton affinity (eV)
O=CCCC(CC(O)=[OH+])c1ccccc1,O,9.211